Calculated tautomeric equilibria (isolated molecules, 298.15 K, ±1.9 kJ/mol):

{"tautomer_a": "N#CCOC(=O)NCCN", "tautomer_b": "N#CCOC(O)=NCCN", "delta_h_a_to_b_kj_per_mol": 67, "delta_g_a_to_b_kj_per_mol": 72}